Reaction thermochemistry (computed, gas phase, 298.15 K, from a machine-learned potential, ±0.03 eV)

reaction	type	ΔH (eV)
COCOc1cccc(NC(C)=O)c1 + methane (C) = ethane (CC) + COCOc1cccc(NC=O)c1	exchange of groups with methane	0.371
COCOc1cccc(NC(C)=O)c1 + chlorine (ClCl) = COCOc1cccc(NC(=O)CCl)c1 + hydrogen chloride (Cl)	chlorination of a saturated carbon	-1.176
COCOc1cccc(NC(C)=O)c1 + nitric acid (O[N+](=O)[O-]) = COCOc1ccc([N+](=O)[O-])c(NC(C)=O)c1 + water (O)	nitration of the aromatic ring with nitric acid	-1.401
COCOc1cccc(NC(C)=O)c1 + nitric acid (O[N+](=O)[O-]) = COCOc1cc(NC(C)=O)cc([N+](=O)[O-])c1 + water (O)	nitration of the aromatic ring with nitric acid	-1.331
COCOc1cccc(NC(C)=O)c1 + chlorine (ClCl) = CC(=O)Nc1cccc(OCOCCl)c1 + hydrogen chloride (Cl)	chlorination of a saturated carbon	-1.375
COCOc1cccc(NC(C)=O)c1 + water (O) = acetic acid (CC(=O)O) + COCOc1cccc(N)c1	hydrolysis of the C(=O)-N bond	0.052
COCOc1cccc(NC(C)=O)c1 + chlorine (ClCl) = COCOc1cccc(NC(C)=O)c1Cl + hydrogen chloride (Cl)	chlorination of the aromatic ring	-1.247
COCOc1cccc(NC(C)=O)c1 + chlorine (ClCl) = COCOc1cc(Cl)cc(NC(C)=O)c1 + hydrogen chloride (Cl)	chlorination of the aromatic ring	-1.271
O=[N+]([O-])c1csc(Cl)n1 + chlorine (ClCl) = O=[N+]([O-])c1nc(Cl)sc1Cl + hydrogen chloride (Cl)	chlorination of the aromatic ring	-0.871
O=[N+]([O-])c1csc(Cl)n1 + nitric acid (O[N+](=O)[O-]) = O=[N+]([O-])c1nc(Cl)sc1[N+](=O)[O-] + water (O)	nitration of the aromatic ring with nitric acid	-0.611
O=[N+]([O-])c1csc(Cl)n1 + 3 hydrogen ([H][H]) = Nc1csc(Cl)n1 + 2 water (O)	reduction of the nitro group with hydrogen	-5.042
COC(=O)CC(=O)N(C)CC(C)C + methane (C) = CC(C)CN(C)C=O + CCC(=O)OC	exchange of groups with methane	0.199
COC(=O)CC(=O)N(C)CC(C)C + chlorine (ClCl) = COC(=O)CC(=O)N(C)CC(C)CCl + hydrogen chloride (Cl)	chlorination of a saturated carbon	-1.230
COC(=O)CC(=O)N(C)CC(C)C + water (O) = CC(C)CN(C)C(=O)CC(=O)O + methanol (CO)	hydrolysis of the C(=O)-O bond	0.126
COC(=O)CC(=O)N(C)CC(C)C + chlorine (ClCl) = COC(=O)CC(=O)N(C)C(Cl)C(C)C + hydrogen chloride (Cl)	chlorination of a saturated carbon	-1.354
COC(=O)CC(=O)N(C)CC(C)C + water (O) = CNCC(C)C + COC(=O)CC(=O)O	hydrolysis of the C(=O)-N bond	0.338